Computed enthalpies of isomers (gas phase, 298.15 K)

C7H12BrNO (±0.2 kcal/mol)

isomer                  relative enthalpy (kcal/mol)
C=C[C@@H](Br)N/C=C/COC  2.2
C=C[C@@H](Br)N/C=C\COC  0.0

C5H10FNO2 (±0.4 kcal/mol)

isomer          relative enthalpy (kcal/mol)
COC/C(CCF)=N/O  57.2
CO/C(CCF)=N/CO  25.1
O=C(CCO)NCCF    0.0